## Bond dissociation enthalpies of CCC1(C(C)(C)C)CCCC1F (calculated, isolated molecules, 298.15 K, machine-learned potential, ±2 kJ/mol)

bond: radicals formed; bond dissociation enthalpy (kJ/mol)
- C-C: CC[C]1CCCC1F + C[C](C)C (tert-butyl radical); 309.8
- C-C: [CH2]C (ethyl radical) + CC(C)(C)[C]1CCCC1F; 325.6
- C-C: CCC1([C](C)C)CCCC1F + [CH3] (methyl radical); 340.2
- C-C: [CH3] (methyl radical) + [CH2]C1(C(C)(C)C)CCCC1F; 361.6
- C-H: CCC1(C(C)(C)C)CCC[C]1F + [H] (hydrogen atom); 395.6
- C-H: CCC1(C(C)(C)C)[CH]CCC1F + [H] (hydrogen atom); 400.5
- C-H: C[CH]C1(C(C)(C)C)CCCC1F + [H] (hydrogen atom); 402.4
- C-H: CCC1(C(C)(C)C)C[CH]CC1F + [H] (hydrogen atom); 407.7
- C-H: CCC1(C(C)(C)C)CC[CH]C1F + [H] (hydrogen atom); 409.4
- C-H: [CH2]CC1(C(C)(C)C)CCCC1F + [H] (hydrogen atom); 419.0
- C-H: [CH2]C(C)(C)C1(CC)CCCC1F + [H] (hydrogen atom); 422.2
- C-F: CCC1(C(C)(C)C)[CH]CCC1 + [F] (fluorine atom); 460.8